Reaction enthalpies from bond strengths, calculated (isolated molecules, 298.15 K, bond dissociation enthalpies in kcal/mol, ±0.6 kcal/mol)

COC(=O)CC#CCC(C)C + BrBr -> CBr + COC(=O)CC#CCC(C)Br
Broken: C-C in COC(=O)CC#CCC(C)C 90.0, Br-Br in BrBr 46.0
Formed: C-Br in CBr 70.2, C-Br in COC(=O)CC#CCC(C)Br 72.6
ΔH = 136.0 - 142.8 = -6.8 kcal/mol